# Isomers, calculated (gas phase, 298.15 K, machine-learned potential, ±0.2 kcal/mol)

## C12H12FNO2

isomer,ΔH relative to the lowest isomer listed (kcal/mol)
CC(=O)C[C@@H]1C(=O)N[C@@H]1c1ccc(F)cc1,0.0
CC(=O)C[C@@H]1C(=O)N[C@H]1c1ccc(F)cc1,1.1

## C9H14S

isomer,ΔH relative to the lowest isomer listed (kcal/mol)
C=C[C@@H](C)S/C=C\C1CC1,0.0
C=C[C@@H](C)S/C=C/C1CC1,0.2

## C10H9NO3

isomer,ΔH relative to the lowest isomer listed (kcal/mol)
O=C(/C=C/[N+](=O)[O-])Cc1ccccc1,0.0
O=C(/C=C\[N+](=O)[O-])Cc1ccccc1,3.0

## C10H18O

isomer,ΔH relative to the lowest isomer listed (kcal/mol)
C=C(CC)CO/C=C/C(C)C,0.0
C=C(CC)CO/C=C\C(C)C,0.3